## Computed reaction energies (gas phase, 298.15 K, machine-learned potential, ±0.03 eV)

reaction: type, heat of reaction (eV)
- C=CCC(C=C)N=C=O + [H][H] (hydrogen) -> C=CC(CCC)N=C=O: hydrogenation of the C=C bond, -1.283
- C=CCC(C=C)N=C=O + O (water) -> C=CCC(CCO)N=C=O: addition of water to the C=C bond, -0.412
- CNC(=O)CS(C)(=O)=O + ClCl (chlorine) -> CS(=O)(=O)CC(=O)NCCl + Cl (hydrogen chloride): chlorination of a saturated carbon, -1.231
- CNC(=O)CS(C)(=O)=O + C (methane) -> CNC(C)=O (N-methylacetamide) + CS(C)(=O)=O (dimethyl sulfone): exchange of groups with methane, 0.148